Computed enthalpies of homolysis (gas phase, 298.15 K, ±2 kJ/mol)

CC(=O)OCC#CCCc1ccccc1

bond: radicals formed, enthalpy of homolysis (kJ/mol)
C-C: [C]#CCOC(C)=O + [CH2]Cc1ccccc1, 536.3
C-C: [CH2]OC(C)=O + [C]#CCCc1ccccc1, 515.2
C-H: CC(=O)OCC#CCCc1cc[c]cc1 + [H], 471.2
C-H: CC(=O)OCC#CCCc1c[c]ccc1 + [H], 470.5
C-H: CC(=O)OCC#CCCc1[c]cccc1 + [H], 469.7
C-C: [CH2]CC#CCOC(C)=O + [c]1ccccc1, 442.6
C-O: C[C]=O + [O]CC#CCCc1ccccc1, 425.9
C-H: [CH2]C(=O)OCC#CCCc1ccccc1 + [H], 420.8
C-C: [CH3] + O=[C]OCC#CCCc1ccccc1, 398.4
C-H: CC(=O)OCC#CC[CH]c1ccccc1 + [H], 379.9
C-H: CC(=O)OCC#C[CH]Cc1ccccc1 + [H], 375.7
C-H: CC(=O)O[CH]C#CCCc1ccccc1 + [H], 373.4
C-O: CC([O])=O + [CH2]C#CCCc1ccccc1, 320.3
C-C: [CH2]C#CCOC(C)=O + [CH2]c1ccccc1, 287.7

CC(=O)OCC#CCS

C-C: [CH2]OC(C)=O + [C]#CCS, 508.0
C-C: [C]#CCOC(C)=O + [CH2]S, 490.8
C-O: C[C]=O + [O]CC#CCS, 418.9
C-H: [CH2]C(=O)OCC#CCS + [H], 412.6
C-C: [CH3] + O=[C]OCC#CCS, 396.1
S-H: CC(=O)OCC#CC[S] + [H], 367.4
C-H: CC(=O)O[CH]C#CCS + [H], 363.9
C-H: CC(=O)OCC#C[CH]S + [H], 347.1
C-O: CC([O])=O + [CH2]C#CCS, 310.2
C-S: [CH2]C#CCOC(C)=O + [SH], 258.1

CC(C)(C)CC#CCC#N

C-C: [CH2]C(C)(C)C + [C]#CCC#N, 536.0
C-C: [C]#CCC(C)(C)C + [CH2]C#N, 478.0
C-C: [CH2]C#CCC(C)(C)C + [C]#N, 442.6
C-H: [CH2]C(C)(C)CC#CCC#N + [H], 430.6
C-H: CC(C)(C)[CH]C#CCC#N + [H], 378.3
C-C: [CH3] + C[C](C)CC#CCC#N, 371.7
C-H: CC(C)(C)CC#C[CH]C#N + [H], 346.4
C-C: C[C](C)C + [CH2]C#CCC#N, 325.3

CC(C)(C)CC#CCC(C)(C)C

C-C: [CH2]C(C)(C)C + [C]#CCC(C)(C)C, 528.6
C-H: [CH2]C(C)(C)CC#CCC(C)(C)C + [H], 430.0
C-H: CC(C)(C)[CH]C#CCC(C)(C)C + [H], 374.9
C-C: [CH3] + C[C](C)CC#CCC(C)(C)C, 371.8
C-C: C[C](C)C + [CH2]C#CCC(C)(C)C, 322.1

CC(C)(C)CC#CCC(F)(F)F

C-C: [CH2]C(C)(C)C + [C]#CCC(F)(F)F, 535.5
C-F: CC(C)(C)CC#CC[C](F)F + [F], 534.9
C-C: [C]#CCC(C)(C)C + [CH2]C(F)(F)F, 526.7
C-H: [CH2]C(C)(C)CC#CCC(F)(F)F + [H], 430.3
C-H: CC(C)(C)CC#C[CH]C(F)(F)F + [H], 380.6
C-H: CC(C)(C)[CH]C#CCC(F)(F)F + [H], 378.1
C-C: [CH3] + C[C](C)CC#CCC(F)(F)F, 372.0
C-C: [CH2]C#CCC(C)(C)C + F[C](F)F, 369.0
C-C: C[C](C)C + [CH2]C#CCC(F)(F)F, 325.3

CC(C)(C)CC#CCC1CC1

C-C: [CH2]C(C)(C)C + [C]#CCC1CC1, 529.4
C-C: [C]#CCC(C)(C)C + [CH2]C1CC1, 510.5
C-H: CC(C)(C)CC#CCC1[CH]C1 + [H], 457.4
C-H: CC(C)(C)CC#CC[C]1CC1 + [H], 447.3
C-H: [CH2]C(C)(C)CC#CCC1CC1 + [H], 429.3
C-H: CC(C)(C)[CH]C#CCC1CC1 + [H], 375.4
C-C: [CH3] + C[C](C)CC#CCC1CC1, 371.7
C-C: [CH2]C#CCC(C)(C)C + [CH]1CC1, 366.6
C-H: CC(C)(C)CC#C[CH]C1CC1 + [H], 359.9
C-C: C[C](C)C + [CH2]C#CCC1CC1, 322.6

CC(C)(C)CC#CCC=O

C-C: [CH2]C(C)(C)C + [C]#CCC=O, 530.9
C-C: [C]#CCC(C)(C)C + [CH2]C=O, 486.4
C-H: [CH2]C(C)(C)CC#CCC=O + [H], 429.4
C-H: CC(C)(C)[CH]C#CCC=O + [H], 376.6
C-H: CC(C)(C)CC#CC[C]=O + [H], 374.4
C-C: [CH3] + C[C](C)CC#CCC=O, 371.5
C-H: CC(C)(C)CC#C[CH]C=O + [H], 340.7
C-C: C[C](C)C + [CH2]C#CCC=O, 322.6
C-C: [CH2]C#CCC(C)(C)C + [CH]=O, 296.7

CC(C)(C)CC#CCCO

C-C: [CH2]C(C)(C)C + [C]#CCCO, 527.1
C-C: [C]#CCC(C)(C)C + [CH2]CO, 526.2
O-H: CC(C)(C)CC#CCC[O] + [H], 443.0
C-H: [CH2]C(C)(C)CC#CCCO + [H], 426.9
C-O: [CH2]CC#CCC(C)(C)C + [OH], 402.6
C-H: CC(C)(C)CC#CC[CH]O + [H], 400.3
C-H: CC(C)(C)CC#C[CH]CO + [H], 376.8
C-H: CC(C)(C)[CH]C#CCCO + [H], 376.2
C-C: [CH3] + C[C](C)CC#CCCO, 371.4
C-C: C[C](C)C + [CH2]C#CCCO, 322.1
C-C: [CH2]C#CCC(C)(C)C + [CH2]O, 319.8